**Calculated geometry (gas phase, Å, at the energy minimum)**

28
C9H17NO
C -0.276 0.034 0.701
H 0.453 -2.722 -4.227
H -0.906 2.359 -0.542
H -1.814 1.929 1.930
C 0.116 2.138 -0.225
C -0.824 0.301 3.016
C -0.815 1.685 2.296
H 0.787 -0.988 2.269
H -0.816 -1.660 1.984
C -0.091 -2.464 -3.319
C -0.242 -0.736 2.007
H -1.310 0.076 0.340
C 0.673 -1.432 -2.526
C 0.115 1.438 1.121
H 1.570 -0.617 -0.265
N 0.718 1.126 -1.128
H -0.496 2.491 2.955
H 0.691 3.061 -0.266
H 1.149 1.400 1.488
H 1.660 -1.818 -2.238
H 1.688 1.343 -1.292
H -1.069 -2.076 -3.598
H -0.223 0.332 3.924
O -0.072 -1.129 -1.362
H -0.235 -3.368 -2.730
C 0.580 -0.213 -0.520
H 0.824 -0.521 -3.111
H -1.835 0.031 3.316
SMILES: CCO[C@H]1NC[C@H]2CCC[C@@H]21

28
C9H17NO
C -0.042 -0.673 0.090
C -2.362 -1.447 0.316
H 0.725 -2.327 1.320
H -1.165 -3.216 -0.004
H -1.815 -3.122 1.633
N -0.952 1.331 0.824
C -1.409 -2.531 0.812
C 3.056 1.953 -1.546
H -1.521 1.544 -1.224
H -0.366 -1.217 2.152
C -1.472 -0.506 -0.508
C -1.788 0.978 -0.327
C 2.414 1.152 -0.438
O 1.038 1.470 -0.400
H -1.495 -0.787 -1.561
H 0.673 -0.998 -0.665
H 2.556 0.080 -0.613
H -3.204 -1.834 -0.256
H 4.127 1.759 -1.583
C -0.175 -1.723 1.203
H 2.620 1.687 -2.507
H 2.900 3.017 -1.381
H 0.924 0.711 1.506
C 0.324 0.726 0.589
H 2.873 1.389 0.529
H -0.867 2.329 0.965
H -2.760 -0.900 1.175
H -2.839 1.154 -0.100
SMILES: CCO[C@H]1NC[C@@H]2CCC[C@@H]21

28
C10H13NO3S
C 0.927 1.282 -0.802
H -1.659 0.012 3.222
C 1.949 2.732 -2.572
H -3.082 0.395 2.227
C 0.939 0.150 0.008
C 1.980 -0.776 -0.093
C -2.119 -0.106 2.239
H -3.969 -1.487 0.396
H -3.251 -3.122 0.378
H 3.801 -1.284 -1.086
H 1.981 -1.656 0.538
O -1.121 -2.509 2.173
H 2.613 2.624 -3.427
H 3.787 0.723 -2.534
H 0.118 1.989 -0.719
N -0.062 -0.133 0.959
C -1.247 0.500 1.142
H -2.307 -1.736 -0.239
C 2.999 -0.565 -1.006
C 2.990 0.564 -1.820
O -1.639 1.476 0.531
H 0.057 -0.991 1.481
C 1.958 1.493 -1.721
C -3.050 -2.059 0.486
O -3.419 -2.206 3.059
H 2.282 3.596 -1.996
S -2.405 -1.857 2.114
H 0.947 2.947 -2.937
SMILES: Cc1cccc(NC(=O)CS(C)(=O)=O)c1

40
C15H21NO2S
S -1.036 -0.471 2.129
C 0.592 -0.258 -1.500
N 0.025 0.120 -0.199
H 0.594 -1.574 0.864
C 2.158 0.197 4.462
C 1.616 2.282 3.369
H -2.192 -0.121 -1.990
H 0.856 -1.461 3.995
C -0.324 -1.047 0.586
C 1.093 -0.422 3.819
H -2.049 1.312 -3.992
H -1.423 -3.030 -1.992
O -1.408 -1.628 2.892
C -1.558 -0.437 -2.824
C -1.295 -2.006 -0.096
C -1.160 0.791 -3.635
H 1.515 -0.804 -1.277
C 0.302 0.325 2.952
O -2.017 0.523 1.786
H 1.561 0.697 -3.145
H 0.016 2.591 -3.397
H -0.816 0.673 -0.328
C 0.549 1.674 2.720
C 2.419 1.545 4.235
H -2.163 -1.117 -3.428
H 2.776 -0.368 5.144
H -0.092 2.226 2.049
C -0.288 1.727 -2.806
H 0.234 -1.539 -3.171
H 3.245 2.024 4.740
H -1.458 -2.882 0.529
H -2.258 -1.507 -0.219
C -0.333 -1.188 -2.301
H 1.819 3.330 3.203
H -0.600 0.473 -4.520
C 0.948 0.996 -2.290
C -0.711 -2.403 -1.452
H -0.871 2.121 -1.967
H 1.555 1.648 -1.662
H 0.183 -3.011 -1.283
SMILES: O=S(=O)(c1ccccc1)[C@H]1CC[C@H]2CCCC[C@H]2N1

30
C10H17NS2
C 2.042 1.404 -1.407
H 1.284 3.223 -0.506
H 2.879 1.353 -0.709
C -2.160 -2.137 0.575
C 0.874 -0.094 2.438
H 0.144 2.401 -1.556
H -2.513 -3.161 0.465
C 0.274 1.543 0.394
H 0.943 0.035 -2.442
H 1.952 -0.709 0.185
H 0.607 -0.054 3.490
C -1.348 -0.075 -0.679
H -2.124 0.549 -0.222
C -1.870 -1.510 -0.782
H 2.405 1.871 -2.322
H 1.696 -0.796 2.308
S 1.373 1.564 1.865
H -0.640 2.074 0.668
H -2.793 -1.505 -1.366
S -0.695 -2.228 1.636
C -0.322 -0.462 1.572
H -1.159 -2.138 -1.320
H -1.187 0.323 -1.684
H -2.932 -1.571 1.102
N 1.639 0.036 -1.706
C 1.125 -0.640 -0.523
C 0.919 2.237 -0.801
C -0.070 0.063 0.153
H 0.857 -1.660 -0.787
H -1.199 0.066 1.962
SMILES: C1CS[C@H]2CS[C@H]3CCNC[C@]32C1

30
C10H17NS2
H 2.532 -0.883 -2.148
H -2.519 0.960 2.060
C 2.380 -0.715 -0.015
C -0.597 1.609 -0.168
H 0.537 -2.294 -2.306
H -0.625 2.119 1.952
H 2.644 -2.434 -1.304
H -0.044 -1.638 0.882
H -2.348 -1.311 0.026
H -0.282 2.147 -1.066
C 2.123 -1.478 -1.316
C -2.021 -0.823 0.946
N 0.695 -1.735 -1.480
C -2.762 0.494 1.104
C 1.522 0.533 -0.058
H -0.190 -0.216 1.901
H -3.841 0.350 1.072
H -1.143 -0.781 -1.741
H -0.008 3.405 0.912
H 3.438 -0.456 0.054
H -2.299 -1.483 1.771
H 0.223 0.169 -2.338
S -2.403 1.644 -0.244
C -0.030 2.329 1.066
C 0.029 0.211 -0.201
H 2.128 -1.330 0.848
S 1.665 1.691 1.337
H 1.810 1.089 -0.957
C -0.106 -0.515 -1.539
C -0.504 -0.655 0.950
SMILES: C1CS[C@H]2CS[C@H]3CCNC[C@@]32C1